Calculated proton affinity by substituent (gas phase, 298.15 K, machine-learned potential, ±0.02 eV):

substituent  molecule            product                  proton affinity (eV)
2-thienyl    C=C(C)CC(N)c1cccs1  C=C(C)CC([NH3+])c1cccs1  9.727
cyanomethyl  C=C(C)CC(N)CC#N     C=C(C)CC([NH3+])CC#N     9.387
acetoxy      C=C(C)CC(N)OC(C)=O  C=C(C)CC([NH3+])OC(C)=O  9.558
carboxy      C=C(C)CC(N)C(=O)O   C=C(C)CC([NH3+])C(=O)O   9.554
H            C=C(C)CCN           C=C(C)CC[NH3+]           9.660
cyano        C=C(C)CC(N)C#N      C=C(C)CC([NH3+])C#N      8.996